Computed binding of pairs of molecules (gas phase, best geometry found, against the relaxed molecules far apart, from a machine-learned potential, ±0.1 kcal/mol)

| pair | interaction energy (kcal/mol) | closest contact |
| --- | --- | --- |
| O/C=C/CCl with CSC (dimethyl sulfide) | -6.2 | H···S 2.24 Å |
| C=C(O)CO with c1ccsc1 (thiophene) | -6.0 | H···C 2.53 Å |
| C#CC[P@@H]C with C (methane) | -0.4 | H···H 2.51 Å |
| CC/C=C/C#N with Clc1ccccc1 (chlorobenzene) | -5.6 | H···Cl 2.95 Å |
| [NH4+] (ammonium) with CBr (bromomethane) | -13.0 | H···Br 2.27 Å |
| CC(=O)NCN with CC (ethane) | -2.1 | H···H 2.36 Å |

19
O/C=C/CCl and CSC, interaction energy -6.2 kcal/mol
O -0.43 0.19 0.65
C 0.05 -0.92 1.26
C -0.53 -1.46 2.32
C 0.04 -2.66 2.97
Cl -1.02 -4.11 2.74
H 0.13 0.39 -0.12
H 0.96 -1.34 0.83
H -1.44 -1.03 2.72
H 0.13 -2.56 4.05
H 1.00 -2.93 2.55
C 0.91 2.77 -1.62
S 1.00 1.04 -2.08
C -0.63 0.85 -2.81
H 0.77 3.39 -2.50
H 1.85 3.03 -1.14
H 0.09 2.94 -0.91
H -0.73 -0.18 -3.14
H -1.41 1.07 -2.08
H -0.74 1.51 -3.68

20
C=C(O)CO and c1ccsc1, interaction energy -6.0 kcal/mol
C 0.45 -2.35 -1.48
C 1.13 -1.59 -0.62
O 1.38 -2.01 0.65
C 1.72 -0.25 -0.95
O 1.70 0.61 0.18
H 0.26 -1.98 -2.48
H 0.10 -3.33 -1.21
H 1.72 -1.24 1.12
H 2.77 -0.37 -1.20
H 1.20 0.19 -1.80
H 0.79 0.89 0.34
C -1.30 2.15 1.28
C -1.35 0.78 1.69
C -1.62 -0.07 0.66
S -1.83 0.78 -0.81
C -1.55 2.29 -0.06
H -1.10 2.97 1.94
H -1.18 0.45 2.70
H -1.68 -1.14 0.68
H -1.58 3.20 -0.63

17
C#CC[P@@H]C and C, interaction energy -0.4 kcal/mol
C 2.31 0.63 2.03
C 1.69 -0.10 1.30
C 0.93 -0.94 0.38
P 1.23 -0.41 -1.39
C -0.21 -1.25 -2.17
H 2.86 1.26 2.68
H 1.25 -1.98 0.47
H -0.13 -0.89 0.61
H 0.65 0.87 -1.25
H -0.31 -0.89 -3.20
H -0.02 -2.32 -2.21
H -1.14 -1.07 -1.64
C -1.82 1.42 0.88
H -0.91 1.35 1.47
H -1.58 1.28 -0.17
H -2.53 0.65 1.20
H -2.27 2.40 1.02